Vibrations of O=C(O[C@H]1CNC[C@@H]2CCSCC[C@H]21)c1nccs1, C13H18N2O2S2, computed (isolated molecules, harmonic):

Vibrational wavenumbers, cm⁻¹: 26, 29, 41, 66, 71, 100, 150, 158, 195, 211, 238, 246, 278, 306, 316, 329, 386, 396, 429, 462, 476, 486, 496, 562, 612, 619, 654, 671, 710, 723, 754, 771, 776, 783, 795, 822, 848, 881, 899, 910, 914, 917, 943, 956, 977, 997, 1023, 1046, 1068, 1081, 1103, 1113, 1126, 1132, 1148, 1172, 1189, 1191, 1205, 1215, 1236, 1270, 1298, 1302, 1320, 1329, 1334, 1344, 1352, 1359, 1363, 1377, 1379, 1390, 1397, 1403, 1419, 1442, 1470, 1480, 1484, 1495, 1503, 1506, 1514, 1530, 1766, 3000, 3001, 3007, 3030, 3033, 3042, 3060, 3065, 3067, 3079, 3081, 3088, 3106, 3112, 3123, 3233, 3262, 3513
Zero-point energy: 191.8 kcal/mol
Entropy at 298.15 K (vibrations below 60 cm^-1 counted as 60): 557.4 J/(mol K)
Rotational constants (GHz): 0.517, 0.203, 0.168